Calculated deprotonation enthalpies (isolated molecules, 298.15 K, from a machine-learned potential, ±2 kJ/mol)

**CC(=O)C=C=CN(C)C**

| ion formed | atom | deprotonation enthalpy (kJ/mol) |
| --- | --- | --- |
| [CH2-]C(=O)C=C=CN(C)C | C | 1534 |

**CC(=O)NC=C=CC=O**

| ion formed | atom | deprotonation enthalpy (kJ/mol) |
| --- | --- | --- |
| CC(=O)[N-]C=C=CC=O | N | 1420 |
| [CH2-]C(=O)NC=C=CC=O | C | 1501 |

**CC(=O)NC=C=CCO**

| ion formed | atom | deprotonation enthalpy (kJ/mol) |
| --- | --- | --- |
| CC(=O)[N-]C=C=CCO | N | 1442 |
| CC(=O)NC=C=CC[O-] | O | 1512 |
| [CH2-]C(=O)NC=C=CCO | C | 1532 |